**Bond dissociation enthalpies, computed (gas phase, 298.15 K, machine-learned potential, ±2 kJ/mol)**

**CCc1cccc(CC)c1**

bond,radicals formed,bond dissociation enthalpy (kJ/mol)
C-C,[CH3] (methyl radical) + [CH2]c1cccc(CC)c1,324.1
C-C,[CH2]C (ethyl radical) + CCc1c[c]ccc1,426.6
C-H,[CH2]Cc1cccc(CC)c1 + [H] (hydrogen atom),425.6
C-H,C[CH]c1cccc(CC)c1 + [H] (hydrogen atom),365.8
C-H,CCc1[c]ccc(CC)c1 + [H] (hydrogen atom),471.8
C-H,CCc1c[c]cc(CC)c1 + [H] (hydrogen atom),469.9
C-H,CCc1[c]c(CC)ccc1 + [H] (hydrogen atom),470.0

**CN(C)c1cccc(C2CC2)c1**

bond,radicals formed,bond dissociation enthalpy (kJ/mol)
C-N,[CH3] (methyl radical) + C[N]c1cccc(C2CC2)c1,291.0
C-N,C[N]C + [c]1cccc(C2CC2)c1,393.8
C-C,CN(C)c1c[c]ccc1 + [CH]1CC1,468.7
C-H,[CH2]N(C)c1cccc(C2CC2)c1 + [H] (hydrogen atom),376.3
C-H,CN(C)c1[c]ccc(C2CC2)c1 + [H] (hydrogen atom),466.8
C-H,CN(C)c1c[c]cc(C2CC2)c1 + [H] (hydrogen atom),468.6
C-H,CN(C)c1cc[c]c(C2CC2)c1 + [H] (hydrogen atom),473.4
C-H,CN(C)c1cccc([C]2CC2)c1 + [H] (hydrogen atom),409.5
C-H,CN(C)c1cccc(C2[CH]C2)c1 + [H] (hydrogen atom),451.9
C-H,CN(C)c1[c]c(C2CC2)ccc1 + [H] (hydrogen atom),463.0